Torsional profiles of CC1(c2ccccc2)OCCO1, calculated (gas phase, the rest relaxed at each angle, atoms numbered as in the SMILES, hydrogens last, ±0.4 kJ/mol)

{"c1_c2_c3_c4_angle_degrees": 0, "energy_kj_per_mol": 15.1}
{"c1_c2_c3_c4_angle_degrees": 60, "energy_kj_per_mol": 3.3}
{"c1_c2_c3_c4_angle_degrees": 120, "energy_kj_per_mol": 3.1}
{"c1_c2_c3_c4_angle_degrees": 180, "energy_kj_per_mol": 15.1}
{"c1_c2_c3_c4_angle_degrees": 240, "energy_kj_per_mol": 3.1}
{"c1_c2_c3_c4_angle_degrees": 300, "energy_kj_per_mol": 3.3}